Bond strengths, calculated (gas phase, 298.15 K, some bonds left out, from a machine-learned potential, ±0.02 eV)

N#CC1(C(N)=O)CC(NO)(SC2CCCC2)CCCC1C(=O)CO

bond	radicals formed	bond dissociation enthalpy (eV)
N-H	N#CC1(C([NH])=O)CC(NO)(SC2CCCC2)CCCC1C(=O)CO + [H] (hydrogen atom)	5.051
O-H	N#CC1(C(N)=O)CC(NO)(SC2CCCC2)CCCC1C(=O)C[O] + [H] (hydrogen atom)	4.638
C-C	[C]#N + NC(=O)[C]1CC(NO)(SC2CCCC2)CCCC1C(=O)CO	4.574
C-N	N#CC1([C]=O)CC(NO)(SC2CCCC2)CCCC1C(=O)CO + [NH2] (amino radical)	4.517
C-H	N#CC1(C(N)=O)CC(NO)(SC2CCCC2)[CH]CCC1C(=O)CO + [H] (hydrogen atom)	4.295
C-H	N#CC1(C(N)=O)CC(NO)(SC2C[CH]CC2)CCCC1C(=O)CO + [H] (hydrogen atom)	4.229
C-H	N#CC1(C(N)=O)CC(NO)(SC2[CH]CCC2)CCCC1C(=O)CO + [H] (hydrogen atom)	4.206
C-H	N#CC1(C(N)=O)[CH]C(NO)(SC2CCCC2)CCCC1C(=O)CO + [H] (hydrogen atom)	4.156
C-H	N#CC1(C(N)=O)CC(NO)(SC2CCCC2)C[CH]CC1C(=O)CO + [H] (hydrogen atom)	4.152
C-H	N#CC1(C(N)=O)CC(NO)(SC2CCCC2)CC[CH]C1C(=O)CO + [H] (hydrogen atom)	4.138
C-O	[CH2]C(=O)C1CCCC(NO)(SC2CCCC2)CC1(C#N)C(N)=O + [OH] (hydroxyl radical)	4.047
C-H	N#CC1(C(N)=O)CC(NO)(S[C]2CCCC2)CCCC1C(=O)CO + [H] (hydrogen atom)	3.935
C-C	N#CC1(C(N)=O)CC(NO)(SC2CCCC2)CCCC1[C]=O + [CH2]O	3.697
C-C	N#CC1(C(N)=O)[CH]CCCC(NO)(SC2CCCC2)C1 + O=[C]CO	3.681
N-H	N#CC1(C(N)=O)CC([N]O)(SC2CCCC2)CCCC1C(=O)CO + [H] (hydrogen atom)	3.588
C-H	N#CC1(C(N)=O)CC(NO)(SC2CCCC2)CCCC1C(=O)[CH]O + [H] (hydrogen atom)	3.579
O-H	N#CC1(C(N)=O)CC(N[O])(SC2CCCC2)CCCC1C(=O)CO + [H] (hydrogen atom)	3.216
C-C	N#C[C]1CC(NO)(SC2CCCC2)CCCC1C(=O)CO + N[C]=O	3.193
C-S	N#CC1(C(N)=O)CC([S])(NO)CCCC1C(=O)CO + [CH]1CCCC1	3.009
C-S	N#CC1(C(N)=O)C[C](NO)CCCC1C(=O)CO + [S]C1CCCC1	2.756
N-O	N#CC1(C(N)=O)CC([NH])(SC2CCCC2)CCCC1C(=O)CO + [OH] (hydroxyl radical)	2.608
C-N	N#CC1(C(N)=O)C[C](SC2CCCC2)CCCC1C(=O)CO + [NH]O	2.601

O=C(O)CNC(=O)NC[N+](=O)[O-]

bond	radicals formed	bond dissociation enthalpy (eV)
O-H	[O]C(=O)CNC(=O)NC[N+](=O)[O-] + [H] (hydrogen atom)	4.851
C-O	O=[C]CNC(=O)NC[N+](=O)[O-] + [OH] (hydroxyl radical)	4.794
N-H	O=C(O)CNC(=O)[N]C[N+](=O)[O-] + [H] (hydrogen atom)	4.676
N-H	O=C(O)C[N]C(=O)NC[N+](=O)[O-] + [H] (hydrogen atom)	4.628
C-N	[NH]CC(=O)O + O=[C]NC[N+](=O)[O-]	4.268
C-N	O=[C]NCC(=O)O + [NH]C[N+](=O)[O-]	4.144
C-N	[NH]C(=O)NCC(=O)O + [CH2][N+](=O)[O-]	4.063
C-H	O=C(O)CNC(=O)N[CH][N+](=O)[O-] + [H] (hydrogen atom)	3.912
C-N	[CH2]C(=O)O + [NH]C(=O)NC[N+](=O)[O-]	3.881
C-C	O=[C]O + [CH2]NC(=O)NC[N+](=O)[O-]	3.780
C-H	O=C(O)[CH]NC(=O)NC[N+](=O)[O-] + [H] (hydrogen atom)	3.661
C-N	[CH2]NC(=O)NCC(=O)O + O=[N+][O-]	2.472

CP(C)C1NC1[Si](C)(C)C

bond	radicals formed	bond dissociation enthalpy (eV)
C-H	[CH2][Si](C)(C)C1NC1P(C)C + [H] (hydrogen atom)	4.390
C-H	[CH2]P(C)C1NC1[Si](C)(C)C + [H] (hydrogen atom)	4.306
C-H	CP(C)[C]1NC1[Si](C)(C)C + [H] (hydrogen atom)	4.266
C-H	CP(C)C1N[C]1[Si](C)(C)C + [H] (hydrogen atom)	4.238
C-Si	CP(C)C1[CH]N1 + C[Si](C)C	4.162
C-Si	C[Si](C)C1NC1P(C)C + [CH3] (methyl radical)	4.028
N-H	CP(C)C1[N]C1[Si](C)(C)C + [H] (hydrogen atom)	3.983
C-P	C[P]C + C[Si](C)(C)C1[CH]N1	3.459
C-P	[CH3] (methyl radical) + C[P]C1NC1[Si](C)(C)C	3.238

C#CCCC(Br)CC=O

bond	radicals formed	bond dissociation enthalpy (eV)
C-H	[C]#CCCC(Br)CC=O + [H] (hydrogen atom)	5.773
C-C	[C]#C + [CH2]CC(Br)CC=O	5.430
C-H	C#CC[CH]C(Br)CC=O + [H] (hydrogen atom)	4.227
C-H	C#CCC[C](Br)CC=O + [H] (hydrogen atom)	4.225
C-H	C#CCCC(Br)[CH]C=O + [H] (hydrogen atom)	3.935
C-C	C#CC[CH2] + O=CC[CH]Br	3.919
C-H	C#C[CH]CC(Br)CC=O + [H] (hydrogen atom)	3.885
C-H	C#CCCC(Br)C[C]=O + [H] (hydrogen atom)	3.883
C-C	C#CCC[CH]Br + [CH2]C=O	3.538
C-C	C#CCCC([CH2])Br + [CH]=O (formyl radical)	3.478
C-C	C#C[CH2] + [CH2]C(Br)CC=O	3.389
C-Br	C#CCC[CH]CC=O + [Br] (bromine atom)	3.071

BrC12CCCC1CCS2

bond	radicals formed	bond dissociation enthalpy (eV)
C-H	BrC12CCCC1[CH]CS2 + [H] (hydrogen atom)	4.271
C-H	BrC12C[CH]CC1CCS2 + [H] (hydrogen atom)	4.217
C-H	BrC12CC[CH]C1CCS2 + [H] (hydrogen atom)	4.184
C-H	BrC12[CH]CCC1CCS2 + [H] (hydrogen atom)	4.141
C-H	BrC12CCC[C]1CCS2 + [H] (hydrogen atom)	4.136
C-H	BrC12CCCC1C[CH]S2 + [H] (hydrogen atom)	3.981
C-Br	[Br] (bromine atom) + C1C[C]2SCCC2C1	2.774

C1CC2CCC2CNO1

bond	radicals formed	bond dissociation enthalpy (eV)
C-H	[CH]1CC2CCONCC12 + [H] (hydrogen atom)	4.336
C-H	[CH]1CC2CNOCCC12 + [H] (hydrogen atom)	4.308
C-H	[CH]1CONCC2CCC12 + [H] (hydrogen atom)	4.249
C-H	C1CC2CC[C]2CNO1 + [H] (hydrogen atom)	4.173
C-H	[CH]1CC2CCC2CNO1 + [H] (hydrogen atom)	4.160
C-H	C1C[C]2CCC2CNO1 + [H] (hydrogen atom)	4.153
C-H	[CH]1NOCCC2CCC12 + [H] (hydrogen atom)	4.022
N-H	C1CC2CCC2C[N]O1 + [H] (hydrogen atom)	3.808

O=C1CCC(c2ccccc2)CC1F

bond	radicals formed	bond dissociation enthalpy (eV)
C-H	O=C1CCC(c2cc[c]cc2)CC1F + [H] (hydrogen atom)	4.902
C-H	O=C1CCC(c2[c]cccc2)CC1F + [H] (hydrogen atom)	4.888
C-H	O=C1CCC(c2c[c]ccc2)CC1F + [H] (hydrogen atom)	4.883
C-F	O=C1[CH]CC(c2ccccc2)CC1 + [F] (fluorine atom)	4.468
C-C	O=C1CC[CH]CC1F + [c]1ccccc1 (phenyl radical)	4.433
C-H	O=C1CCC(c2ccccc2)[CH]C1F + [H] (hydrogen atom)	4.316
C-H	O=C1C[CH]C(c2ccccc2)CC1F + [H] (hydrogen atom)	4.287
C-H	O=C1[CH]CC(c2ccccc2)CC1F + [H] (hydrogen atom)	4.025
C-H	O=C1CC[C](c2ccccc2)CC1F + [H] (hydrogen atom)	3.863
C-H	O=C1CCC(c2ccccc2)C[C]1F + [H] (hydrogen atom)	3.839

COc1cc(Cl)n[nH]1

bond	radicals formed	bond dissociation enthalpy (eV)
C-H	COc1[c]c(Cl)n[nH]1 + [H] (hydrogen atom)	5.302
C-O	C[O] (methoxy radical) + Clc1c[c][nH]n1	4.673
C-Cl	COc1c[c]n[nH]1 + [Cl] (chlorine atom)	4.310
C-H	[CH2]Oc1cc(Cl)n[nH]1 + [H] (hydrogen atom)	4.309
N-H	COC1=CC(Cl)=N[N]1 + [H] (hydrogen atom)	4.107
C-O	[CH3] (methyl radical) + [O]c1cc(Cl)n[nH]1	2.440